# Computed acidities (isolated molecules, 298.15 K, ±0.4 kcal/mol)

## CCCC(C)C#N

| ion formed | atom | deprotonation enthalpy (kcal/mol) |
| --- | --- | --- |
| CCC[C-](C)C#N | C | 376.7 |

## CCCOCCN

| ion formed | atom | deprotonation enthalpy (kcal/mol) |
| --- | --- | --- |
| CCCOCC[NH-] | N | 394.4 |